Reaction energies (computed, gas phase, 298.15 K, machine-learned potential, ±0.03 eV)

| reaction | type | ΔH (eV) |
| --- | --- | --- |
| C=C(C)CNC(=O)CN + O (water) ⇌ CC(C)(O)CNC(=O)CN | addition of water to the C=C bond | -0.682 |
| C=C(C)CNC(=O)CN + C=CC=C (1,3-butadiene) ⇌ CC1(CNC(=O)CN)CC=CCC1 | Diels-Alder reaction with 1,3-butadiene | -1.702 |
| C=C(C)CNC(=O)CN + ClCl (chlorine) ⇌ C=C(C)C(Cl)NC(=O)CN + Cl (hydrogen chloride) | chlorination of a saturated carbon | -1.316 |
| C=C(C)CNC(=O)CN + O (water) ⇌ C=C(C)CN + NCC(=O)O (glycine) | hydrolysis of the C(=O)-N bond | 0.334 |